Computed positions (nm), displacements from the relaxed shape (nm), forces (kJ/mol/nm, ±9) and work on the way back, half of force times distance (kJ/mol), distorted molecules. Atoms in the order of the SMILES, hydrogens last

CN(C)C(=O)CCC(=O)P(C)C

Positions:
C1 0.2172 0.2361 0.0712
N2 0.2262 0.1059 0.0166
C3 0.3509 0.0227 0.0508
C4 0.1071 0.0464 -0.0285
O5 0.0046 0.1141 -0.0420
C6 0.1162 -0.0955 -0.0755
C7 -0.0240 -0.1482 -0.1121
C8 -0.1049 -0.1487 0.0081
O9 -0.0658 -0.1598 0.1214
P10 -0.2918 -0.1323 -0.0220
C11 -0.3427 -0.0599 0.1449
C12 -0.3041 0.0150 -0.1199
H13 0.3117 0.2885 0.0373
H14 0.1288 0.2804 0.0511
H15 0.2291 0.2306 0.1826
H16 0.4334 0.0890 0.0267
H17 0.3564 -0.0613 -0.0219
H18 0.3545 -0.0109 0.1463
H19 0.1659 -0.1601 0.0052
H20 0.1842 -0.1024 -0.1560
H21 -0.0615 -0.0787 -0.1967
H22 -0.0266 -0.2506 -0.1453
H23 -0.2826 0.0230 0.1646
H24 -0.4517 -0.0390 0.1446
H25 -0.3230 -0.1469 0.2293
H26 -0.4051 0.0586 -0.1250
H27 -0.2333 0.0909 -0.0848
H28 -0.2858 -0.0002 -0.2181

Displacements:
C1 -0.0064 0.0002 -0.0016
N2 -0.0010 0.0034 0.0002
C3 0.0030 -0.0039 0.0092
C4 -0.0050 -0.0010 0.0017
O5 -0.0030 0.0033 -0.0045
C6 -0.0018 0.0021 0.0005
C7 -0.0032 -0.0026 0.0015
C8 0.0073 -0.0020 0.0005
O9 0.0016 0.0068 0.0025
P10 0.0031 0.0016 -0.0019
C11 -0.0026 0.0065 0.0009
C12 -0.0009 -0.0028 0.0039
H13 0.0040 -0.0053 0.0022
H14 -0.0016 -0.0029 0.0071
H15 -0.0006 -0.0014 0.0009
H16 -0.0004 -0.0030 -0.0009
H17 -0.0008 -0.0051 0.0059
H18 0.0040 0.0015 0.0027
H19 0.0083 -0.0005 0.0008
H20 -0.0016 0.0038 0.0050
H21 0.0020 0.0050 -0.0046
H22 -0.0103 -0.0023 0.0056
H23 0.0009 -0.0008 -0.0021
H24 -0.0050 0.0055 -0.0005
H25 -0.0041 -0.0055 0.0095
H26 0.0008 0.0046 -0.0047
H27 0.0019 -0.0043 0.0040
H28 -0.0053 0.0060 0.0094

Forces:
C1 4666 -549 2060
N2 -500 -3133 -246
C3 -1575 1686 -4465
C4 911 1719 22
O5 642 -718 285
C6 -51 -1801 1724
C7 1678 1638 -1714
C8 -3112 1246 685
O9 754 -351 313
P10 -526 -1058 1528
C11 -582 -4039 840
C12 -462 2149 1731
H13 -1337 114 181
H14 -2446 1474 -1017
H15 -230 92 -618
H16 233 -15 256
H17 -33 574 675
H18 -108 -823 2854
H19 -964 834 -895
H20 619 79 -1149
H21 83 -1270 1487
H22 388 -405 -493
H23 761 1392 524
H24 757 9 -51
H25 -430 2233 -2034
H26 164 -310 648
H27 -235 37 -47
H28 932 -803 -3083

Work:
C1 16.6
N2 5.1
C3 26.2
C4 3.1
O5 2.8
C6 1.4
C7 6.1
C8 12.4
O9 0.2
P10 3.1
C11 12.0
C12 -0.6
H13 2.8
H14 3.8
H15 0.3
H16 0.1
H17 -0.5
H18 -3.0
H19 4.6
H20 3.2
H21 6.5
H22 2.9
H23 0.8
H24 1.9
H25 14.9
H26 2.2
H27 0.4
H28 19.4

Sum of the work: 148.6 kJ/mol. Energy above the relaxed shape: 150.8 kJ/mol

C=C[C@H](OC=N)[C@@H]1CO1

Positions:
C1 0.2005 0.0269 0.1466
C2 0.0865 0.0840 0.1088
C3 -0.0270 0.0133 0.0421
O4 0.0103 -0.1236 0.0199
C5 -0.0895 -0.2127 0.0127
N6 -0.2121 -0.1817 0.0188
C7 -0.0401 0.0881 -0.0767
C8 0.0313 0.1425 -0.1750
O9 -0.0625 0.2171 -0.0964
H10 0.2192 -0.0782 0.1299
H11 0.2773 0.0849 0.1957
H12 0.0693 0.1895 0.1257
H13 -0.1147 0.0146 0.1071
H14 -0.0484 -0.3127 0.0013
H15 -0.2689 -0.2653 0.0128
H16 -0.1536 0.0299 -0.1362
H17 0.0145 0.1471 -0.2818
H18 0.1340 0.1495 -0.1417

Displacements:
C1 0.0000 0.0000 0.0000
C2 0.0000 0.0000 0.0000
C3 0.0000 0.0000 0.0000
O4 0.0000 0.0000 0.0000
C5 0.0000 0.0000 0.0000
N6 0.0000 0.0000 0.0000
C7 0.0262 0.0135 0.0138
C8 0.0000 0.0000 0.0000
O9 0.0000 0.0000 0.0000
H10 0.0000 0.0000 0.0000
H11 0.0000 0.0000 0.0000
H12 0.0000 0.0000 0.0000
H13 0.0000 0.0000 0.0000
H14 0.0000 0.0000 0.0000
H15 0.0000 0.0000 0.0000
H16 0.0000 0.0000 0.0000
H17 0.0000 0.0000 0.0000
H18 0.0000 0.0000 0.0000

Forces:
C1 97 112 34
C2 554 -500 1311
C3 2073 -427 3112
O4 32 541 -296
C5 -340 -35 -73
N6 138 -66 77
C7 -10679 -6558 -2932
C8 4306 2159 -2812
O9 876 3348 927
H10 -32 3 40
H11 50 7 -78
H12 -8 34 -8
H13 -133 195 -415
H14 23 21 -6
H15 -4 0 6
H16 2811 864 1423
H17 -224 -636 163
H18 459 938 -472

Work:
C1 0.0
C2 0.0
C3 0.0
O4 0.0
C5 0.0
N6 0.0
C7 204.4
C8 0.0
O9 0.0
H10 0.0
H11 0.0
H12 0.0
H13 0.0
H14 0.0
H15 0.0
H16 0.0
H17 0.0
H18 0.0

Sum of the work: 204.4 kJ/mol. Energy above the relaxed shape: 242.7 kJ/mol

O=[N+]([O-])/N=C/C=C/F

Positions:
O1 0.2614 -0.0854 -0.0362
N2 0.2360 -0.0039 -0.0994
O3 0.2750 0.0317 -0.2083
N4 0.1115 0.0714 -0.0817
C5 0.0140 -0.0034 -0.0048
C6 -0.1137 0.0527 0.0314
C7 -0.1937 -0.0106 0.1087
F8 -0.3112 0.0271 0.1362
H9 0.0491 -0.0928 0.0370
H10 -0.1410 0.1383 -0.0145
H11 -0.1761 -0.1147 0.1527

Displacements:
O1 0.0036 0.0076 -0.0069
N2 0.0138 0.0025 0.0078
O3 -0.0070 -0.0007 -0.0038
N4 0.0149 0.0071 0.0029
C5 -0.0043 -0.0019 0.0027
C6 -0.0026 -0.0004 0.0066
C7 -0.0014 0.0059 0.0044
F8 0.0012 -0.0015 -0.0013
H9 0.0006 0.0046 0.0030
H10 -0.0009 -0.0107 0.0009
H11 -0.0066 -0.0020 0.0047

Forces:
O1 5136 -12233 10036
N2 -6860 11113 -10007
O3 2213 102 -1013
N4 -5183 -1527 3830
C5 4214 3862 -2576
C6 3277 -708 -1664
C7 420 -4904 1982
F8 -2821 1404 698
H9 210 -1369 478
H10 -821 2703 -1164
H11 214 1555 -599

Work:
O1 71.9
N2 72.5
O3 5.9
N4 38.5
C5 16.2
C6 9.6
C7 10.4
F8 3.2
H9 2.4
H10 14.6
H11 3.7

Sum of the work: 248.7 kJ/mol. Energy above the relaxed shape: 238.4 kJ/mol

CC(=O)N/C=C/[C@H]1C[C@@H]1OC(F)(F)F

Positions:
C1 -0.2645 0.3059 0.2421
C2 -0.2458 0.2008 0.1344
O3 -0.3300 0.1813 0.0489
N4 -0.1244 0.1305 0.1394
C5 -0.0971 0.0305 0.0541
C6 0.0188 -0.0347 0.0536
C7 0.0517 -0.1485 -0.0416
C8 -0.0130 -0.1569 -0.1762
C9 0.1279 -0.1095 -0.1686
O10 0.2202 -0.2015 -0.2193
C11 0.3430 -0.1907 -0.1634
F12 0.3433 -0.2247 -0.0348
F13 0.4207 -0.2770 -0.2263
F14 0.3956 -0.0701 -0.1763
H15 -0.3464 0.2732 0.3080
H16 -0.1776 0.3239 0.3023
H17 -0.2944 0.4001 0.1941
H18 -0.0626 0.1557 0.2151
H19 -0.1746 0.0116 -0.0203
H20 0.0942 -0.0158 0.1297
H21 0.0816 -0.2417 0.0002
H22 -0.0329 -0.2529 -0.2156
H23 -0.0847 -0.0810 -0.2035
H24 0.1523 -0.0065 -0.1871

Displacements:
C1 0.0004 -0.0006 0.0005
C2 -0.0004 -0.0007 -0.0009
O3 -0.0017 0.0021 -0.0005
N4 0.0032 -0.0008 -0.0037
C5 -0.0011 0.0011 0.0005
C6 0.0002 0.0040 -0.0019
C7 -0.0001 -0.0031 -0.0003
C8 0.0022 -0.0024 0.0000
C9 0.0015 0.0008 -0.0017
O10 -0.0009 0.0008 -0.0012
C11 -0.0006 0.0020 0.0009
F12 -0.0022 -0.0030 -0.0010
F13 -0.0020 0.0009 0.0003
F14 0.0001 -0.0002 0.0004
H15 -0.0001 -0.0017 0.0014
H16 -0.0017 0.0001 0.0006
H17 0.0005 0.0010 0.0007
H18 -0.0008 0.0006 0.0000
H19 0.0000 0.0009 -0.0022
H20 0.0006 0.0006 -0.0010
H21 0.0006 -0.0011 -0.0009
H22 -0.0014 0.0008 -0.0002
H23 0.0039 -0.0004 0.0005
H24 0.0012 0.0004 -0.0013

Forces:
C1 -728 -53 -296
C2 420 18 -59
O3 375 -146 248
N4 -1755 2159 1382
C5 449 -1104 -1442
C6 539 -1604 -363
C7 13 1885 -66
C8 -189 1172 78
C9 -740 -738 553
O10 686 118 71
C11 -363 -989 -611
F12 26 330 319
F13 289 -74 -161
F14 34 344 213
H15 256 149 -271
H16 502 6 258
H17 46 -382 150
H18 42 -253 -259
H19 137 55 321
H20 -100 139 -93
H21 195 -428 328
H22 37 -728 -349
H23 -129 -62 52
H24 -42 186 0

Work:
C1 0.2
C2 0.1
O3 0.5
N4 6.2
C5 1.2
C6 2.8
C7 2.9
C8 1.6
C9 1.3
O10 0.3
C11 1.2
F12 0.7
F13 0.3
F14 0.0
H15 0.3
H16 0.3
H17 0.1
H18 0.1
H19 0.3
H20 -0.1
H21 -0.1
H22 0.3
H23 0.2
H24 0.0

Sum of the work: 20.9 kJ/mol. Energy above the relaxed shape: 20.7 kJ/mol

CC(=O)CCCCOS(=O)(=O)O

Positions:
C1 0.0825 -0.2073 -0.1377
C2 -0.0189 -0.1466 -0.0560
O3 -0.0128 -0.1669 0.0766
C4 -0.1284 -0.0662 -0.1060
C5 -0.2012 0.0287 -0.0114
C6 -0.1344 0.1648 0.0086
C7 -0.0087 0.1651 0.0924
O8 0.0950 0.0972 0.0170
S9 0.2286 0.0638 0.0935
O10 0.3065 -0.0060 -0.0019
O11 0.2769 0.1787 0.1600
O12 0.1795 -0.0329 0.2057
H13 0.0336 -0.2473 -0.2264
H14 0.1494 -0.1270 -0.1694
H15 0.1409 -0.2840 -0.0880
H16 -0.1987 -0.1393 -0.1474
H17 -0.0871 -0.0130 -0.1920
H18 -0.2143 -0.0206 0.0851
H19 -0.3009 0.0466 -0.0516
H20 -0.1126 0.2107 -0.0881
H21 -0.2049 0.2310 0.0593
H22 0.0259 0.2662 0.1129
H23 -0.0236 0.1122 0.1864
H24 0.1270 -0.1059 0.1661

Displacements:
C1 0.0000 0.0000 0.0000
C2 -0.0005 0.0019 -0.0121
O3 0.0000 0.0000 0.0000
C4 0.0000 0.0000 0.0000
C5 0.0000 0.0000 0.0000
C6 0.0000 0.0000 0.0000
C7 0.0000 0.0000 0.0000
O8 0.0000 0.0000 0.0000
S9 0.0000 0.0000 0.0000
O10 0.0000 0.0000 0.0000
O11 0.0000 0.0000 0.0000
O12 0.0000 0.0000 0.0000
H13 0.0000 0.0000 0.0000
H14 0.0000 0.0000 0.0000
H15 0.0000 0.0000 0.0000
H16 0.0000 0.0000 0.0000
H17 0.0000 0.0000 0.0000
H18 0.0000 0.0000 0.0000
H19 0.0000 0.0000 0.0000
H20 0.0000 0.0000 0.0000
H21 0.0000 0.0000 0.0000
H22 0.0000 0.0000 0.0000
H23 0.0000 0.0000 0.0000
H24 0.0000 0.0000 0.0000

Forces:
C1 517 -239 -1342
C2 335 -1106 7972
O3 -199 749 -4985
C4 -525 543 -1140
C5 134 -64 217
C6 55 -36 -4
C7 -11 -20 -17
O8 2 64 -36
S9 -69 -129 117
O10 5 3 -47
O11 11 33 -13
O12 98 125 -1
H13 212 -94 -250
H14 103 -28 -130
H15 -184 105 174
H16 -98 46 -102
H17 -261 164 -196
H18 15 4 -23
H19 26 -34 -64
H20 0 10 -13
H21 -23 -4 3
H22 0 12 -2
H23 0 -18 7
H24 -139 -86 -127

Work:
C1 0.0
C2 49.4
O3 0.0
C4 0.0
C5 0.0
C6 0.0
C7 0.0
O8 0.0
S9 0.0
O10 0.0
O11 0.0
O12 0.0
H13 0.0
H14 0.0
H15 0.0
H16 0.0
H17 0.0
H18 0.0
H19 0.0
H20 0.0
H21 0.0
H22 0.0
H23 0.0
H24 0.0

Sum of the work: 49.4 kJ/mol. Energy above the relaxed shape: 54.2 kJ/mol